Calculated conformers (isolated molecules, atoms numbered as in the SMILES, hydrogens last, from a machine-learned potential, ±0.1 kcal/mol):

CNCN(c1cnsn1)[C@@]1(Cl)[C@@H](Br)[C@]1(F)CO:

conformer: shape, relative energy (kcal/mol)
- 1: C1-N2-C3-N4 -84°; N2-C3-N4-C5 125°; C3-N4-C5-C6 -167°; C3-N4-C10-Cl11 93°; C12-C14-C16-O17 -149°; hydrogen bond O17-H···N2 2.10 Å, 0.00
- 2: C1-N2-C3-N4 58°; N2-C3-N4-C5 66°; C3-N4-C5-C6 173°; C3-N4-C10-Cl11 -70°; C12-C14-C16-O17 -144°; hydrogen bond N2-H···N9 2.27 Å, 0.75
- 3: C1-N2-C3-N4 179°; N2-C3-N4-C5 76°; C3-N4-C5-C6 -24°; C3-N4-C10-Cl11 -72°; C12-C14-C16-O17 80°, 1.26
- 4: C1-N2-C3-N4 -73°; N2-C3-N4-C5 -70°; C3-N4-C5-C6 29°; C3-N4-C10-Cl11 75°; C12-C14-C16-O17 -142°, 1.74
- 5: C1-N2-C3-N4 58°; N2-C3-N4-C5 66°; C3-N4-C5-C6 172°; C3-N4-C10-Cl11 -71°; C12-C14-C16-O17 -13°; hydrogen bond N2-H···N9 2.28 Å, 2.04

CNCN(c1cnsn1)[C@@]1(Cl)[C@H](Br)[C@@]1(F)CO:

- 1: C1-N2-C3-N4 57°; N2-C3-N4-C5 48°; C3-N4-C5-C6 -161°; C3-N4-C10-Cl11 82°; C12-C14-C16-O17 161°, 0.00
- 2: C1-N2-C3-N4 175°; N2-C3-N4-C5 -97°; C3-N4-C5-C6 23°; C3-N4-C10-Cl11 66°; C12-C14-C16-O17 149°; hydrogen bond O17-H···N2 1.86 Å, 0.52
- 3: C1-N2-C3-N4 -178°; N2-C3-N4-C5 75°; C3-N4-C5-C6 -16°; C3-N4-C10-Cl11 -74°; C12-C14-C16-O17 165°; hydrogen bond O17-H···N9 1.98 Å, 1.24
- 4: C1-N2-C3-N4 -175°; N2-C3-N4-C5 57°; C3-N4-C5-C6 18°; C3-N4-C10-Cl11 70°; C12-C14-C16-O17 160°, 1.64
- 5: C1-N2-C3-N4 -71°; N2-C3-N4-C5 -67°; C3-N4-C5-C6 19°; C3-N4-C10-Cl11 66°; C12-C14-C16-O17 159°, 1.89

CNCN(c1cnsn1)[C@@]1(Cl)[C@H](Br)[C@]1(F)CO:

- 1: C1-N2-C3-N4 169°; N2-C3-N4-C5 130°; C3-N4-C5-C6 -167°; C3-N4-C10-Cl11 90°; C12-C14-C16-O17 -151°; hydrogen bond O17-H···N2 2.03 Å, 0.00
- 2: C1-N2-C3-N4 -54°; N2-C3-N4-C5 122°; C3-N4-C5-C6 151°; C3-N4-C10-Cl11 -73°; C12-C14-C16-O17 -159°, 1.23
- 3: C1-N2-C3-N4 60°; N2-C3-N4-C5 -91°; C3-N4-C5-C6 162°; C3-N4-C10-Cl11 -84°; C12-C14-C16-O17 84°, 1.33
- 4: C1-N2-C3-N4 179°; N2-C3-N4-C5 -76°; C3-N4-C5-C6 18°; C3-N4-C10-Cl11 75°; C12-C14-C16-O17 -158°, 1.42
- 5: C1-N2-C3-N4 168°; N2-C3-N4-C5 64°; C3-N4-C5-C6 -166°; C3-N4-C10-Cl11 81°; C12-C14-C16-O17 -160°, 2.48

C[C@@H](F)C1CC1:

- 1: C1-C2-C4-C5 161°, 0.00
- 2: C1-C2-C4-C5 -37°, 1.45